Computed tautomeric equilibria (isolated molecules, 298.15 K, ±1.7 to 4 kJ/mol):

tautomer A	tautomer B	ΔH (A to B) (kJ/mol)	ΔG (A to B) (kJ/mol)	B at equilibrium (%)
NNCc1snc2c1COCC2NC(=O)c1nonc1NN	N=NC1=C(C(=O)NC2COCc3c2nsc3CNN)NON1	211.0	212.2	<1
NNCc1snc2c1COCC2NC(=O)c1nonc1NN	N=NC1=C(C(O)=NC2COCc3c2nsc3CNN)NON1	265.8	267.8	<1
NNCc1snc2c1COCC2NC(=O)c1nonc1NN	NNCc1snc2c1COCC2N=C(O)c1nonc1NN	65.0	68.2	<1
NNCc1snc2c1COCC2NC(=O)c1nonc1NN	N=NC1=NONC1=C(O)NC1COCc2c1nsc2CNN	234.9	235.9	<1
O=CCC(=O)Nc1cccc(Cl)c1	O=C(C=CO)Nc1cccc(Cl)c1	1.1	4.7	13
O=CCC(=O)Nc1cccc(Cl)c1	O=CCC(O)=Nc1cccc(Cl)c1	54.3	54.2	<1
O=CCC(=O)Nc1cccc(Cl)c1	O=CC=C(O)Nc1cccc(Cl)c1	19.4	23.4	<1
O=CCC(=O)Nc1cccc(Cl)c1	OC=CC(O)=Nc1cccc(Cl)c1	39.0	42.7	<1
CN(C)c1cscc1S	CN(C)C1=CSCC1=S	41.9	41.6	<1
CCC1CCN(C(C)(C)C)C(=O)C1	CCC1C=C(O)N(C(C)(C)C)CC1	102.2	102.6	<1
O=CC1CC(C(F)(F)F)OC1=O	O=CC1=C(O)OC(C(F)(F)F)C1	35.1	38.5	<1
O=CC1CC(C(F)(F)F)OC1=O	O=C1OC(C(F)(F)F)CC1=CO	-3.5	-0.1	51
C#CC1CC(C(=O)OC)CCC1=O	C#CC1=C(O)CCC(=C(O)OC)C1	119.9	118.3	<1
C#CC1CC(C(=O)OC)CCC1=O	C#CC1CC(=C(O)OC)CCC1=O	114.8	112.7	<1
C#CC1CC(C(=O)OC)CCC1=O	C#CC1CC(=C(O)OC)CC=C1O	152.6	150.8	<1
C#CC1CC(C(=O)OC)CCC1=O	C#CC1CC(C(=O)OC)CC=C1O	38.2	40.3	<1
CC(=O)c1nccc(C=O)n1	C=C(O)c1nccc(C=O)n1	15.4	19.0	<1
CC(=O)NC1CN(Br)CCO1	C=C(O)NC1CN(Br)CCO1	91.4	95.3	<1
CC(=O)NC1CN(Br)CCO1	CC(O)=NC1CN(Br)CCO1	38.1	43.6	<1